**Enthalpies of isomers, computed (gas phase, 298.15 K, machine-learned potential, ±0.9 kJ/mol)**

**C6H7FO2**

isomer: ΔH relative to the lowest isomer listed (kJ/mol)
- O=C(O)[C@H]1C[C@H]1/C=C/F: 11
- O=C(O)[C@H]1C[C@@H]1/C=C/F: 3
- O=C(O)[C@H]1C[C@@H]1/C=C\F: 4
- O=C(O)[C@H]1C[C@H]1/C=C\F: 0

**C7H11NO**

- O=C[C@H]1N[C@H]1C1CCC1: 8
- O=C[C@H]1N[C@@H]1C1CCC1: 0

**C8H16OSi**

- C=C[C@H](O)/C=C/[Si](C)(C)C: 0
- C=C[C@H](O)/C=C\[Si](C)(C)C: 5

**C7H9F3O**

- C=C[C@@H]1C[C@@H](OC(F)(F)F)C1: 5
- C=C[C@@H]1C[C@H](OC(F)(F)F)C1: 0

**C10H22N2OS**

- CSCC(C)(C)[C@H]1CN[C@H](NO)[C@H]1C: 12
- CSCC(C)(C)[C@H]1CN[C@@H](NO)[C@@H]1C: 0
- CSCC(C)(C)[C@H]1CN[C@@H](NO)[C@H]1C: 20
- CSCC(C)(C)[C@H]1CN[C@H](NO)[C@@H]1C: 11

**C8H14O3S2**

- CC(=O)[C@H]1CC[C@@H](S(C)(=O)=O)SC1: 0
- CC(=O)[C@H]1CC[C@H](S(C)(=O)=O)SC1: 8